Computed positions (bohr), relaxed molecules. Atoms in the order of the SMILES, hydrogens last

atom x y z
C1 4.393 -0.954 -0.416
C2 1.684 -0.918 -1.286
O3 1.007 -1.790 -3.307
N4 -0.006 0.128 0.340
C5 -2.629 0.242 -0.330
C6 -4.057 1.595 1.698
O7 -3.259 2.475 3.591
F8 -6.518 1.727 1.122
H9 4.709 0.151 1.285
H10 5.575 -0.239 -1.936
H11 4.935 -2.906 -0.062
H12 0.535 0.901 1.989
H13 -2.920 1.232 -2.117
H14 -3.448 -1.637 -0.572

Bonds of each atom but hydrogen, with their lengths:
C1: C2 2.846, H9 2.053, H10 2.054, H11 2.057
C2: C1 2.846, O3 2.303, N4 2.568
O3: C2 2.303
N4: C2 2.568, C5 2.710, H12 1.900
C5: N4 2.710, C6 2.825, H13 2.064, H14 2.064
C6: C5 2.825, O7 2.235, F8 2.531
O7: C6 2.235
F8: C6 2.531

Double bonds: C2=O3, C6=O7

SMILES: CC(=O)NCC(=O)F


atom x y z
C1 -1.699 -4.645 6.423
O2 -0.563 -3.286 4.437
C3 -0.294 -0.704 5.051
C4 0.622 0.673 2.726
C5 3.041 -0.315 1.496
C6 2.774 0.455 -1.288
C7 -0.016 -0.036 -1.875
C8 -1.197 1.261 -4.165
C9 -1.025 4.134 -4.013
C10 -0.021 0.298 -6.610
C11 -1.333 0.581 0.603
O12 -3.564 0.971 0.872
H13 -3.598 -3.929 6.817
H14 -1.820 -6.606 5.837
H15 -0.571 -4.518 8.153
H16 1.044 -0.482 6.619
H17 -2.121 0.081 5.630
H18 0.840 2.677 3.204
H19 4.743 0.438 2.371
H20 3.088 -2.367 1.655
H21 3.199 2.463 -1.498
H22 4.047 -0.588 -2.523
H23 -0.261 -2.088 -2.086
H24 -3.199 0.752 -4.144
H25 0.927 4.778 -4.149
H26 -1.829 4.845 -2.255
H27 -2.065 4.992 -5.569
H28 -0.937 1.147 -8.248
H29 1.983 0.773 -6.698
H30 -0.196 -1.750 -6.770

Bonds of each atom but hydrogen, with their lengths:
C1: O2 2.661, H13 2.067, H14 2.050, H15 2.069
O2: C1 2.661, C3 2.668
C3: O2 2.668, C4 2.853, H16 2.073, H17 2.071
C4: C3 2.853, C5 2.888, C11 2.887, H18 2.072
C5: C4 2.888, C6 2.901, H19 2.057, H20 2.059
C6: C5 2.901, C7 2.893, H21 2.063, H22 2.058
C7: C6 2.893, C8 2.885, C11 2.873, H23 2.077
C8: C7 2.885, C9 2.882, C10 2.879, H24 2.066
C9: C8 2.882, H25 2.060, H26 2.060, H27 2.059
C10: C8 2.879, H28 2.060, H29 2.061, H30 2.062
C11: C4 2.887, C7 2.873, O12 2.281
O12: C11 2.281

Double bond: C11=O12

C7 [C@H]: H23, C8, C11 anticlockwise seen from C6

SMILES: COC[C@H]1CC[C@H](C(C)C)C1=O


atom x y z
C1 -2.777 1.426 5.803
C2 -2.624 -0.128 3.388
C3 -0.876 1.053 1.431
C4 -0.738 -0.476 -1.008
P5 1.300 0.987 -3.424
C6 1.095 -1.482 -5.854
C7 4.413 0.170 -2.117
H8 -4.036 0.559 7.181
H9 -3.482 3.322 5.408
H10 -0.920 1.617 6.673
H11 -4.509 -0.337 2.571
H12 -1.964 -2.036 3.824
H13 1.013 1.246 2.247
H14 -1.521 2.969 1.000
H15 -0.078 -2.397 -0.617
H16 -2.629 -0.638 -1.827
H17 -0.787 -1.479 -6.690
H18 1.477 -3.354 -5.075
H19 2.454 -1.091 -7.350
H20 4.789 1.286 -0.428
H21 5.872 0.616 -3.499
H22 4.533 -1.834 -1.640

Bonds of each atom but hydrogen, with their lengths:
C1: C2 2.876, H8 2.058, H9 2.061, H10 2.060
C2: C1 2.876, C3 2.878, H11 2.065, H12 2.065
C3: C2 2.878, C4 2.882, H13 2.067, H14 2.067
C4: C3 2.882, P5 3.483, H15 2.069, H16 2.067
P5: C4 3.483, C6 3.470, C7 3.474
C6: P5 3.470, H17 2.059, H18 2.063, H19 2.059
C7: P5 3.474, H20 2.059, H21 2.059, H22 2.063

SMILES: CCCCP(C)C


atom x y z
C1 -1.983 0.409 -4.879
C2 -0.980 -0.965 -2.603
O3 0.062 -2.997 -2.757
C4 -1.357 0.342 -0.084
C5 0.034 -0.984 2.067
C6 -0.833 0.019 4.501
N7 -1.463 0.871 6.413
C8 2.921 -0.768 1.894
S9 4.128 2.432 1.882
H10 -0.876 2.124 -5.171
H11 -1.851 -0.790 -6.537
H12 -3.934 0.990 -4.567
H13 -0.745 2.306 -0.233
H14 -3.386 0.389 0.295
H15 -0.432 -2.993 2.008
H16 3.793 -1.821 3.428
H17 3.532 -1.602 0.118
H18 3.371 3.036 4.220

Bonds of each atom but hydrogen, with their lengths:
C1: C2 2.841, H10 2.062, H11 2.050, H12 2.059
C2: C1 2.841, O3 2.289, C4 2.863
O3: C2 2.289
C4: C2 2.863, C5 2.884, H13 2.063, H14 2.065
C5: C4 2.884, C6 2.772, C8 2.900, H15 2.063
C6: C5 2.772, N7 2.186
N7: C6 2.186
C8: C5 2.900, S9 3.420, H16 2.055, H17 2.055
S9: C8 3.420, H18 2.531

Double bond: C2=O3
Triple bond: C6#N7

C5 [C@H]: H15, C6, C8 anticlockwise seen from C4

SMILES: CC(=O)C[C@H](C#N)CS


atom x y z
F1 -0.413 -3.571 -6.386
C2 -1.268 -4.178 -4.084
F3 -0.204 -6.375 -3.441
F4 -3.756 -4.604 -4.322
C5 -0.736 -2.136 -2.197
C6 -1.141 0.371 -2.880
C7 -0.732 2.270 -1.124
C8 0.119 1.710 1.318
C9 0.515 3.823 3.070
C10 2.192 4.113 4.930
Br11 4.722 1.806 5.880
C12 0.485 -0.819 1.980
C13 0.057 -2.731 0.234
H14 -1.767 0.829 -4.768
H15 -1.055 4.218 -1.650
H16 -0.702 5.446 2.768
H17 2.266 5.820 6.038
H18 1.079 -1.305 3.868
H19 0.339 -4.681 0.765

Bonds of each atom but hydrogen, with their lengths:
F1: C2 2.530
C2: F1 2.530, F3 2.524, F4 2.535, C5 2.831
F3: C2 2.524
F4: C2 2.535
C5: C2 2.831, C6 2.630, C13 2.625
C6: C5 2.630, C7 2.619, H14 2.041
C7: C6 2.619, C8 2.646, H15 2.043
C8: C7 2.646, C9 2.773, C12 2.640
C9: C8 2.773, C10 2.521, H16 2.051
C10: C9 2.521, Br11 3.553, H17 2.036
Br11: C10 3.553
C12: C8 2.640, C13 2.624, H18 2.038
C13: C5 2.625, C12 2.624, H19 2.041

Double bond: C9=C10
Aromatic bonds: C5:C6, C5:C13, C6:C7, C7:C8, C8:C12, C12:C13

C9=C10 Z: C8 and Br11 on the same side

SMILES: FC(F)(F)c1ccc(/C=C\Br)cc1


atom x y z
C1 1.464 4.571 -5.179
N2 -0.335 4.312 -3.113
C3 -0.154 2.403 -1.662
C4 -1.982 2.230 0.502
C5 -0.692 2.366 3.057
C6 -2.313 1.722 5.303
O7 1.513 2.944 3.269
C8 1.840 0.349 -1.920
C9 1.113 -2.133 -0.749
C10 -0.591 -3.743 -1.953
C11 -1.268 -5.998 -0.797
N12 -0.377 -6.751 1.445
C13 1.266 -5.211 2.577
C14 2.062 -2.914 1.574
H15 1.141 6.369 -6.114
H16 1.228 3.071 -6.577
H17 3.416 4.523 -4.509
H18 -3.085 0.486 0.425
H19 -3.303 3.806 0.365
H20 -1.338 2.211 7.040
H21 -2.694 -0.306 5.274
H22 -4.127 2.688 5.199
H23 2.240 0.061 -3.921
H24 3.569 1.055 -1.042
H25 -1.387 -3.248 -3.770
H26 -2.587 -7.269 -1.711
H27 1.990 -5.843 4.384
H28 3.388 -1.748 2.598

Bonds of each atom but hydrogen, with their lengths:
C1: N2 2.752, H15 2.052, H16 2.064, H17 2.064
N2: C1 2.752, C3 2.405
C3: N2 2.405, C4 2.838, C8 2.874
C4: C3 2.838, C5 2.865, H18 2.065, H19 2.061
C5: C4 2.865, C6 2.844, O7 2.289
C6: C5 2.844, H20 2.051, H21 2.064, H22 2.058
O7: C5 2.289
C8: C3 2.874, C9 2.839, H23 2.061, H24 2.064
C9: C8 2.839, C10 2.635, C14 2.628
C10: C9 2.635, C11 2.623, H25 2.045
C11: C10 2.623, N12 2.527, H26 2.047
N12: C11 2.527, C13 2.520
C13: N12 2.520, C14 2.630, H27 2.047
C14: C9 2.628, C13 2.630, H28 2.041

Double bonds: N2=C3, C5=O7
Aromatic bonds: C9:C10, C9:C14, C10:C11, C11:N12, N12:C13, C13:C14

N2=C3 E: C1 and C4 on opposite sides

SMILES: C/N=C(/CC(C)=O)Cc1ccncc1


atom x y z
O1 3.448 2.932 4.845
C2 1.766 2.679 3.348
N3 -0.757 2.303 3.915
C4 -2.296 1.844 1.854
O5 -4.539 1.504 1.935
C6 -0.599 1.761 -0.476
C7 -0.432 -0.896 -1.399
C8 -1.698 -3.055 -0.846
C9 -0.641 -4.972 -2.442
C10 1.174 -3.823 -3.829
O11 1.335 -1.327 -3.220
C12 1.953 2.756 0.470
Cl13 2.445 5.962 -0.423
H14 -1.419 2.304 5.701
H15 -1.378 2.987 -1.937
H16 -3.219 -3.241 0.489
H17 -1.170 -6.931 -2.535
H18 2.463 -4.467 -5.258
H19 3.563 1.679 -0.198

Bonds of each atom but hydrogen, with their lengths:
O1: C2 2.266
C2: O1 2.266, N3 2.613, C12 2.885
N3: C2 2.613, C4 2.613, H14 1.905
C4: N3 2.613, O5 2.270, C6 2.884
O5: C4 2.270
C6: C4 2.884, C7 2.818, C12 2.898, H15 2.060
C7: C6 2.818, C8 2.563, O11 2.574
C8: C7 2.563, C9 2.709, H16 2.032
C9: C8 2.709, C10 2.557, H17 2.031
C10: C9 2.557, O11 2.574, H18 2.029
O11: C7 2.574, C10 2.574
C12: C2 2.885, C6 2.898, Cl13 3.364, H19 2.049
Cl13: C12 3.364

Double bonds: O1=C2, C4=O5
Aromatic bonds: C7:C8, C7:O11, C8:C9, C9:C10, C10:O11

C6 [C@H]: H15, C7, C12 anticlockwise seen from C4

SMILES: O=C1NC(=O)[C@H](c2ccco2)[C@H]1Cl


atom x y z
C1 4.595 -3.656 -4.552
O2 3.550 -1.199 -4.673
C3 1.895 -0.551 -2.815
C4 0.847 1.862 -3.008
C5 -0.860 2.687 -1.210
C6 -1.557 1.140 0.814
C7 -3.370 2.109 2.718
N8 -4.265 0.339 4.672
C9 -2.729 2.457 5.427
Cl10 0.288 1.776 6.596
C11 -0.506 -1.257 0.984
C12 1.214 -2.116 -0.815
H13 5.829 -3.824 -6.180
H14 5.690 -3.919 -2.826
H15 3.121 -5.096 -4.654
H16 1.391 3.045 -4.581
H17 -1.668 4.561 -1.379
H18 -4.724 3.468 1.993
H19 -6.102 0.629 5.121
H20 -3.577 3.999 6.460
H21 -1.046 -2.466 2.537
H22 1.991 -3.992 -0.630

Bonds of each atom but hydrogen, with their lengths:
C1: O2 2.673, H13 2.050, H14 2.061, H15 2.063
O2: C1 2.673, C3 2.571
C3: O2 2.571, C4 2.638, C12 2.629
C4: C3 2.638, C5 2.613, H16 2.042
C5: C4 2.613, C6 2.641, H17 2.048
C6: C5 2.641, C7 2.802, C11 2.623
C7: C6 2.802, N8 2.784, C9 2.805, H18 2.051
N8: C7 2.784, C9 2.723, H19 1.913
C9: C7 2.805, N8 2.723, Cl10 3.306, H20 2.041
Cl10: C9 3.306
C11: C6 2.623, C12 2.633, H21 2.041
C12: C3 2.629, C11 2.633, H22 2.039

Aromatic bonds: C3:C4, C3:C12, C4:C5, C5:C6, C6:C11, C11:C12

SMILES: COc1ccc([C@H]2N[C@H]2Cl)cc1